Bond dissociation enthalpy by substituent (computed, isolated molecules, 298.15 K, ±0.02 eV):

substituent	molecule	product	bond dissociation enthalpy (eV)
dimethylamino	CN(C)c1ccc2nc(C(=O)O)[nH]c2c1	CN(C)c1ccc2c(c1)[N]C(C(=O)O)=N2 + [H]	4.074
amino	Nc1ccc2nc(C(=O)O)[nH]c2c1	Nc1ccc2c(c1)[N]C(C(=O)O)=N2 + [H]	4.178
acetamido	CC(=O)Nc1ccc2nc(C(=O)O)[nH]c2c1	CC(=O)Nc1ccc2c(c1)[N]C(C(=O)O)=N2 + [H]	4.432
methyl	Cc1ccc2nc(C(=O)O)[nH]c2c1	Cc1ccc2c(c1)[N]C(C(=O)O)=N2 + [H]	4.576
phenyl	O=C(O)c1nc2ccc(-c3ccccc3)cc2[nH]1	O=C(O)C1=Nc2ccc(-c3ccccc3)cc2[N]1 + [H]	4.591
hydroxymethyl	O=C(O)c1nc2ccc(CO)cc2[nH]1	O=C(O)C1=Nc2ccc(CO)cc2[N]1 + [H]	4.610
formyl	O=Cc1ccc2nc(C(=O)O)[nH]c2c1	O=Cc1ccc2c(c1)[N]C(C(=O)O)=N2 + [H]	4.641
cyano	N#Cc1ccc2nc(C(=O)O)[nH]c2c1	N#Cc1ccc2c(c1)[N]C(C(=O)O)=N2 + [H]	4.702

substituent	molecule	product	bond dissociation enthalpy (eV)
isopropyl	CC(C)N1CCN(C)CC1	CC(C)N1[CH]CN(C)CC1 + [H]	3.992
tert-butyl	CN1CCN(C(C)(C)C)CC1	CN1C[CH]N(C(C)(C)C)CC1 + [H]	4.000
methylthio	CSN1CCN(C)CC1	CSN1[CH]CN(C)CC1 + [H]	4.018
amino	CN1CCN(N)CC1	CN1C[CH]N(N)CC1 + [H]	4.074
ethynyl	C#CN1CCN(C)CC1	C#CN1[CH]CN(C)CC1 + [H]	4.101
acetamido	CC(=O)NN1CCN(C)CC1	CC(=O)NN1[CH]CN(C)CC1 + [H]	4.121
methoxy	CON1CCN(C)CC1	CON1[CH]CN(C)CC1 + [H]	4.176
fluoro	CN1CCN(F)CC1	CN1C[CH]N(F)CC1 + [H]	4.190

substituent	molecule	product	bond dissociation enthalpy (eV)
H	O=CCCCCl	O=CCC[CH]Cl + [H]	4.248
propargyl	C#CCC(CCl)CC=O	C#CCC([CH]Cl)CC=O + [H]	4.257
formyl	O=CCC(C=O)CCl	O=CCC([CH]Cl)C=O + [H]	4.259
nitro	O=CCC(CCl)[N+](=O)[O-]	O=CCC([CH]Cl)[N+](=O)[O-] + [H]	4.275
amino	NC(CCl)CC=O	NC([CH]Cl)CC=O + [H]	4.280
cyano	N#CC(CCl)CC=O	N#CC([CH]Cl)CC=O + [H]	4.284